# Reaction enthalpies from bond strengths (calculated, gas phase, 298.15 K, bond dissociation enthalpies in kJ/mol, ±2 kJ/mol)

CS(=O)(=O)CC(=O)S + BrBr → O=C(S)Br + CS(=O)(=O)CBr; broken C-C in CS(=O)(=O)CC(=O)S 338.1, Br-Br in BrBr 192.5; formed C-Br in O=C(S)Br 259.8, C-Br in CS(=O)(=O)CBr 288.4; ΔH 530.6 - 548.2 = -17.6 kJ/mol